**Geometry and vibrations, computed (gas phase, Å, at the energy minimum)**

**O=C(Oc1ccccc1)c1ccc2c(n1)CCCCC2, C17H17NO2**

37
O=C(Oc1ccccc1)c1ccc2c(n1)CCCCC2
H 2.3263 0.8325 -3.0686
H 0.7454 -0.4524 6.6616
H -1.9945 2.5338 -1.5225
C -1.9499 1.4649 -1.2903
C 0.3338 1.1719 -2.3576
O 2.7295 -1.0035 1.4271
C 1.3706 -2.5779 3.4897
C -2.6405 1.1529 -3.7470
O 0.6155 -0.6968 2.1639
C 0.6928 -0.4963 4.5209
H 1.5597 -2.7808 6.8700
H -2.9054 2.2130 -3.8127
C 1.6424 0.7229 -2.2368
H -1.2785 1.2618 -5.3885
H -0.5303 2.7916 -3.4529
C 1.6045 -0.6159 1.2509
H -3.8564 0.8277 -2.0244
C 0.9214 -1.0477 5.7772
C 2.0682 0.1355 -1.0538
H -3.3596 0.6169 -4.3697
H -2.3473 1.3302 -0.2866
N -0.1147 0.4493 -0.1089
C -1.2479 0.9655 -4.3386
C -0.5168 1.0148 -1.2480
H -0.9726 -0.0923 -4.3185
C -0.1532 1.7818 -3.6411
C 1.1474 0.0208 -0.0229
H 0.3378 0.5169 4.4022
C 0.9241 -1.2685 3.3949
C -2.8089 0.6986 -2.3015
H 1.5459 -3.1558 2.5952
H -2.5938 -0.3698 -2.2162
H 0.7004 1.8869 -4.3114
H 1.9538 -4.1332 4.8367
C 1.5987 -3.1164 4.7501
H 3.0750 -0.2277 -0.9156
C 1.3773 -2.3554 5.8938

Vibrational wavenumbers, cm⁻¹: 18, 26, 44, 65, 72, 111, 140, 172, 210, 249, 266, 293, 329, 334, 365, 394, 417, 423, 452, 476, 509, 529, 542, 587, 611, 623, 641, 700, 723, 751, 766, 804, 813, 820, 841, 844, 846, 876, 889, 894, 929, 958, 979, 981, 990, 995, 1002, 1021, 1044, 1048, 1094, 1096, 1104, 1122, 1138, 1165, 1172, 1183, 1187, 1225, 1234, 1242, 1267, 1283, 1304, 1311, 1323, 1341, 1349, 1359, 1376, 1380, 1396, 1402, 1445, 1484, 1487, 1489, 1490, 1492, 1501, 1503, 1530, 1622, 1634, 1644, 1649, 1785, 3014, 3019, 3021, 3027, 3030, 3067, 3075, 3079, 3081, 3113, 3178, 3186, 3196, 3206, 3214, 3221, 3223
Zero-point energy: 802.5 kJ/mol
Entropy at 298.15 K (vibrations below 60 cm^-1 counted as 60): 543.5 J/(mol K)
Rotational constants (GHz): 0.964, 0.144, 0.133

**O=C(Oc1ccccc1)c1ccc2csnc2c1, C14H9NO2S**

27
O=C(Oc1ccccc1)c1ccc2csnc2c1
N -1.5606 3.7050 1.8190
H 2.0154 -2.8980 -4.9795
C 1.6556 -2.3242 -4.1377
C 0.3964 -2.5843 -3.6054
C -1.3544 1.9176 3.3388
O 0.2669 -0.0603 -0.9458
C 2.4495 -1.3256 -3.5859
S -2.0655 4.3073 3.2395
C 0.7350 -0.8612 -1.9872
H 3.4274 -1.1198 -3.9969
H -0.6079 1.9669 -0.0288
H 2.5883 0.1949 -2.0548
C -0.7162 1.5829 0.9737
C -0.0736 -1.8502 -2.5235
H -1.1093 0.1797 4.6305
C 1.9902 -0.5863 -2.5006
O 0.4086 -1.8018 0.4848
H -0.2547 -1.2466 2.7942
H -2.0719 2.8737 5.2177
H -0.2228 -3.3599 -4.0323
C -1.2098 2.4238 2.0070
C 0.1330 -0.6527 0.2679
C -0.5330 -0.2180 2.6193
C -1.0031 0.5674 3.6275
H -1.0468 -2.0402 -2.0958
C -0.3888 0.2919 1.2896
C -1.8479 2.9180 4.1646

Vibrational wavenumbers, cm⁻¹: 12, 34, 46, 62, 101, 139, 208, 241, 279, 288, 360, 409, 417, 423, 439, 507, 511, 528, 577, 588, 623, 659, 679, 700, 742, 753, 758, 790, 818, 835, 841, 844, 861, 868, 890, 926, 931, 976, 981, 993, 1003, 1020, 1044, 1074, 1094, 1148, 1172, 1172, 1183, 1232, 1244, 1260, 1321, 1336, 1347, 1354, 1420, 1476, 1491, 1525, 1530, 1571, 1645, 1649, 1662, 1792, 3188, 3196, 3196, 3206, 3212, 3217, 3218, 3230, 3245
Zero-point energy: 516.2 kJ/mol
Entropy at 298.15 K (vibrations below 60 cm^-1 counted as 60): 500.4 J/(mol K)
Rotational constants (GHz): 1.285, 0.156, 0.145